Bond strengths, calculated (isolated molecules, 298.15 K, ±1.9 kJ/mol)

C=Cc1[nH]nnc1F

bond	radicals formed	bond dissociation enthalpy (kJ/mol)
C-F	C=Cc1[c]nn[nH]1 + [F]	540
C-C	[CH]=C + Fc1[c][nH]nn1	532
C-H	[CH]=Cc1[nH]nnc1F + [H]	465
C-H	C=[C]c1[nH]nnc1F + [H]	441
N-H	C=CC1=C(F)N=N[N]1 + [H]	406

C=Cc1cc(C)c[nH]1

bond	radicals formed	bond dissociation enthalpy (kJ/mol)
C-C	[CH]=C + Cc1c[c][nH]c1	522
C-H	C=Cc1cc(C)[c][nH]1 + [H]	500
C-H	C=Cc1[c]c(C)c[nH]1 + [H]	499
C-H	[CH]=Cc1cc(C)c[nH]1 + [H]	463
C-C	C=Cc1c[c]c[nH]1 + [CH3]	458
C-H	C=[C]c1cc(C)c[nH]1 + [H]	434
C-H	[CH2]c1c[nH]c(C=C)c1 + [H]	377
N-H	C=CC1=CC(C)=C[N]1 + [H]	366